Calculated conformers (isolated molecules, atoms numbered as in the SMILES, hydrogens last, ±0.4 kJ/mol)

**N#CCC(=S)CC1CCC1**

| conformer | shape | energy above the lowest (kJ/mol) |
| --- | --- | --- |
| 1 | C2-C3-C4-S5 -147°; C3-C4-C6-C7 61°; C4-C6-C7-C8 65° | 0.0 |
| 2 | C2-C3-C4-S5 -137°; C3-C4-C6-C7 72°; C4-C6-C7-C8 -179° | 1.3 |
| 3 | C2-C3-C4-S5 144°; C3-C4-C6-C7 -59°; C4-C6-C7-C8 -70° | 3.0 |
| 4 | C2-C3-C4-S5 -94°; C3-C4-C6-C7 -66°; C4-C6-C7-C8 -64° | 4.3 |
| 5 | C2-C3-C4-S5 -95°; C3-C4-C6-C7 -59°; C4-C6-C7-C8 -68° | 7.6 |

**N#CCC(=S)CCF**

| conformer | shape | energy above the lowest (kJ/mol) |
| --- | --- | --- |
| 1 | C2-C3-C4-S5 -126°; C3-C4-C6-C7 92°; C4-C6-C7-F8 -60° | 0.0 |
| 2 | C2-C3-C4-S5 134°; C3-C4-C6-C7 -45°; C4-C6-C7-F8 -54° | 1.6 |
| 3 | C2-C3-C4-S5 -129°; C3-C4-C6-C7 -106°; C4-C6-C7-F8 -179° | 6.0 |
| 4 | C2-C3-C4-S5 99°; C3-C4-C6-C7 46°; C4-C6-C7-F8 -72° | 8.8 |
| 5 | C2-C3-C4-S5 124°; C3-C4-C6-C7 -97°; C4-C6-C7-F8 178° | 9.1 |

**N#CCCC(=S)C=O**

| conformer | shape | energy above the lowest (kJ/mol) |
| --- | --- | --- |
| 1 | C2-C3-C4-C5 -68°; C3-C4-C5-S6 -9°; C4-C5-C7-O8 0° | 0.0 |
| 2 | C2-C3-C4-C5 60°; C3-C4-C5-S6 -107°; C4-C5-C7-O8 2° | 1.7 |
| 3 | C2-C3-C4-C5 179°; C3-C4-C5-S6 -99°; C4-C5-C7-O8 -3° | 3.4 |

**N#CCCC(=S)S**

| conformer | shape | energy above the lowest (kJ/mol) |
| --- | --- | --- |
| 1 | C2-C3-C4-C5 180°; C3-C4-C5-S6 -3°; C4-C5-S7-H12 179° | 0.0 |
| 2 | C2-C3-C4-C5 65°; C3-C4-C5-S6 54°; C4-C5-S7-H12 -179° | 2.1 |
| 3 | C2-C3-C4-C5 70°; C3-C4-C5-S6 86°; C4-C5-S7-H12 2° | 7.0 |
| 4 | C2-C3-C4-C5 61°; C3-C4-C5-S6 -105°; C4-C5-S7-H12 -176° | 7.1 |
| 5 | C2-C3-C4-C5 -178°; C3-C4-C5-S6 -89°; C4-C5-S7-H12 5° | 8.5 |

**N#CCCC(=S)c1ccc([N+](=O)[O-])cc1**

| conformer | shape | energy above the lowest (kJ/mol) |
| --- | --- | --- |
| 1 | C2-C3-C4-C5 -66°; C3-C4-C5-S6 -62°; C4-C5-C7-C8 -32°; C9-C10-N11-O12 1° | 0.0 |
| 2 | C2-C3-C4-C5 -176°; C3-C4-C5-S6 -88°; C4-C5-C7-C8 171°; C9-C10-N11-O12 179° | 2.6 |
| 3 | C2-C3-C4-C5 65°; C3-C4-C5-S6 92°; C4-C5-C7-C8 -28°; C9-C10-N11-O12 178° | 3.2 |
| 4 | C2-C3-C4-C5 56°; C3-C4-C5-S6 -120°; C4-C5-C7-C8 34°; C9-C10-N11-O12 -1° | 3.6 |

**N#Cc1ccc(C(=S)C[C@H]2CO2)cc1**

| conformer | shape | energy above the lowest (kJ/mol) |
| --- | --- | --- |
| 1 | C5-C6-C7-S8 -24°; C6-C7-C9-C10 95°; C7-C9-C10-C11 -156° | 0.0 |
| 2 | C5-C6-C7-S8 20°; C6-C7-C9-C10 -92°; C7-C9-C10-C11 -33° | 4.4 |
| 3 | C5-C6-C7-S8 9°; C6-C7-C9-C10 73°; C7-C9-C10-C11 90° | 6.0 |
| 4 | C5-C6-C7-S8 -28°; C6-C7-C9-C10 -85°; C7-C9-C10-C11 90° | 7.3 |
| 5 | C5-C6-C7-S8 149°; C6-C7-C9-C10 -82°; C7-C9-C10-C11 90° | 7.3 |